**Reaction energies, calculated (isolated molecules, 298.15 K, ±0.8 kcal/mol)**

reaction: heat of reaction (kcal/mol); Gibbs energy of reaction (kcal/mol)
- COC(=O)c1cccc(SC)n1 + water (O) → methanol (CO) + CSc1cccc(C(=O)O)n1: 2.4; 1.5
- COC(=O)c1cccc(SC)n1 + nitric acid (O[N+](=O)[O-]) → COC(=O)c1nc(SC)ccc1[N+](=O)[O-] + water (O): -23.2; -21.6